Conformers, computed (isolated molecules, atoms numbered as in the SMILES, hydrogens last, from a machine-learned potential, ±0.4 kJ/mol):

COC(=O)OCN1CC[C@@H]2CCN[C@]23COCO[C@H]13:

| conformer | shape | ΔE (kJ/mol) |
| --- | --- | --- |
| 1 | C1-O2-C3-O4 1°; O2-C3-O5-C6 -174°; C3-O5-C6-N7 84°; O5-C6-N7-C8 70°; C6 on N7 equatorial; C11 on C10 equatorial; N13 on C14 equatorial; C15 on C14 axial; O18 on C19 equatorial; N13 on C14 axial; C10 on C14 equatorial; N7 on C19 axial | 0.0 |
| 2 | C1-O2-C3-O4 -179°; O2-C3-O5-C6 176°; C3-O5-C6-N7 -74°; O5-C6-N7-C8 123°; C6 on N7 equatorial; C11 on C10 equatorial; N13 on C14 equatorial; C15 on C14 axial; O18 on C19 equatorial; N13 on C14 axial; C10 on C14 equatorial; N7 on C19 axial | 11.5 |
| 3 | C1-O2-C3-O4 -1°; O2-C3-O5-C6 -179°; C3-O5-C6-N7 172°; O5-C6-N7-C8 66° | 18.3 |
| 4 | C1-O2-C3-O4 0°; O2-C3-O5-C6 178°; C3-O5-C6-N7 -179°; O5-C6-N7-C8 -65° | 23.3 |

COc1nc(S(=O)(=O)[C@@H]2CCN[C@H](C(=O)O)O2)[nH]c1Cl:

| conformer | shape | ΔE (kJ/mol) |
| --- | --- | --- |
| 1 | C1-O2-C3-N4 0°; N4-C5-S6-O7 -45°; C5-S6-C9-C10 175°; N12-C13-C14-O15 -28°; C13-C14-O16-H31 177°; S6 on C9 equatorial; C14 on C13 equatorial | 0.0 |
| 2 | C1-O2-C3-N4 1°; N4-C5-S6-O7 175°; C5-S6-C9-C10 72°; N12-C13-C14-O15 -33°; C13-C14-O16-H31 177°; S6 on C9 equatorial; C14 on C13 equatorial | 1.1 |
| 3 | C1-O2-C3-N4 -1°; N4-C5-S6-O7 -178°; C5-S6-C9-C10 176°; N12-C13-C14-O15 132°; C13-C14-O16-H31 -180°; S6 on C9 equatorial; C14 on C13 equatorial | 3.9 |
| 4 | C1-O2-C3-N4 1°; N4-C5-S6-O7 -49°; C5-S6-C9-C10 179°; N12-C13-C14-O15 56°; C13-C14-O16-H31 3°; S6 on C9 equatorial; C14 on C13 equatorial; hydrogen bond O16-H···O17 1.94 Å | 9.8 |
| 5 | C1-O2-C3-N4 3°; N4-C5-S6-O7 38°; C5-S6-C9-C10 73°; N12-C13-C14-O15 42°; C13-C14-O16-H31 -178°; S6 on C9 equatorial; C14 on C13 equatorial | 12.4 |

CSc1nsc(N)c1CC[C@@H]1CN[C@@]2(Cc3cc(F)ncn3)S[C@@H]12:

| conformer | shape | ΔE (kJ/mol) |
| --- | --- | --- |
| 1 | C1-S2-C3-N4 0°; S5-C6-N7-H28 -158°; C6-C8-C9-C10 74°; C8-C9-C10-C11 63°; C9-C10-C11-C12 -179° | 0.0 |
| 2 | C1-S2-C3-N4 2°; S5-C6-N7-H28 -19°; C6-C8-C9-C10 -82°; C8-C9-C10-C11 -75°; C9-C10-C11-C12 -168°; hydrogen bond N13-H···N22 2.25 Å | 2.0 |
| 3 | C1-S2-C3-N4 2°; S5-C6-N7-H28 -158°; C6-C8-C9-C10 98°; C8-C9-C10-C11 -62°; C9-C10-C11-C12 -74° | 9.0 |
| 4 | C1-S2-C3-N4 -2°; S5-C6-N7-H28 -27°; C6-C8-C9-C10 66°; C8-C9-C10-C11 57°; C9-C10-C11-C12 176° | 17.8 |
| 5 | C1-S2-C3-N4 -1°; S5-C6-N7-H28 -23°; C6-C8-C9-C10 -79°; C8-C9-C10-C11 -65°; C9-C10-C11-C12 -76° | 18.3 |

CSc1nsc(N)c1CC[C@@H]1CN[C@]2(Cc3cc(F)ncn3)S[C@H]12:

| conformer | shape | ΔE (kJ/mol) |
| --- | --- | --- |
| 1 | C1-S2-C3-N4 -2°; S5-C6-N7-H28 161°; C6-C8-C9-C10 -103°; C8-C9-C10-C11 63°; C9-C10-C11-C12 -75° | 0.0 |
| 2 | C1-S2-C3-N4 -6°; S5-C6-N7-H28 -154°; C6-C8-C9-C10 -74°; C8-C9-C10-C11 -55°; C9-C10-C11-C12 -168°; hydrogen bond N13-H···N22 2.27 Å | 2.2 |
| 3 | C1-S2-C3-N4 2°; S5-C6-N7-H28 -31°; C6-C8-C9-C10 74°; C8-C9-C10-C11 67°; C9-C10-C11-C12 -174° | 13.7 |
| 4 | C1-S2-C3-N4 -1°; S5-C6-N7-H28 -158°; C6-C8-C9-C10 74°; C8-C9-C10-C11 66°; C9-C10-C11-C12 -171° | 14.0 |
| 5 | C1-S2-C3-N4 1°; S5-C6-N7-H28 154°; C6-C8-C9-C10 75°; C8-C9-C10-C11 59°; C9-C10-C11-C12 -76°; hydrogen bond N13-H···N22 2.24 Å | 14.5 |

CC[C@@H]1CC[C@@](F)(OCCO)C[C@@]1([N+](=O)[O-])C(F)(F)F:

| conformer | shape | ΔE (kJ/mol) |
| --- | --- | --- |
| 1 | C1-C2-C3-C4 -80°; C5-C6-O8-C9 -54°; C6-O8-C9-C10 -169°; O8-C9-C10-O11 -62°; C9-C10-O11-H35 59°; C2 on C3 equatorial; F7 on C6 axial; O8 on C6 equatorial; N14 on C13 axial; C17 on C13 equatorial | 0.0 |
| 2 | C1-C2-C3-C4 -81°; C5-C6-O8-C9 -52°; C6-O8-C9-C10 -163°; O8-C9-C10-O11 65°; C9-C10-O11-H35 -53°; C2 on C3 equatorial; F7 on C6 axial; O8 on C6 equatorial; N14 on C13 axial; C17 on C13 equatorial | 0.2 |
| 3 | C1-C2-C3-C4 -79°; C5-C6-O8-C9 -51°; C6-O8-C9-C10 -104°; O8-C9-C10-O11 78°; C9-C10-O11-H35 -55°; C2 on C3 equatorial; F7 on C6 axial; O8 on C6 equatorial; N14 on C13 axial; C17 on C13 equatorial | 5.9 |
| 4 | C1-C2-C3-C4 -73°; C5-C6-O8-C9 -59°; C6-O8-C9-C10 109°; O8-C9-C10-O11 57°; C9-C10-O11-H35 -50°; C2 on C3 equatorial; F7 on C6 axial; O8 on C6 equatorial; N14 on C13 axial; C17 on C13 equatorial | 7.1 |
| 5 | C1-C2-C3-C4 -81°; C5-C6-O8-C9 -55°; C6-O8-C9-C10 -172°; O8-C9-C10-O11 -72°; C9-C10-O11-H35 169°; C2 on C3 equatorial; F7 on C6 axial; O8 on C6 equatorial; N14 on C13 axial; C17 on C13 equatorial | 8.2 |

CC[C@@H]1CC[C@](F)(OCCO)C[C@]1([N+](=O)[O-])C(F)(F)F:

| conformer | shape | ΔE (kJ/mol) |
| --- | --- | --- |
| 1 | C1-C2-C3-C4 -53°; C5-C6-O8-C9 41°; C6-O8-C9-C10 75°; O8-C9-C10-O11 -80°; C9-C10-O11-H35 76°; C2 on C3 axial; F7 on C6 axial; O8 on C6 equatorial; N14 on C13 axial; C17 on C13 equatorial | 0.0 |
| 2 | C1-C2-C3-C4 -53°; C5-C6-O8-C9 54°; C6-O8-C9-C10 166°; O8-C9-C10-O11 176°; C9-C10-O11-H35 76°; C2 on C3 axial; F7 on C6 axial; O8 on C6 equatorial; N14 on C13 axial; C17 on C13 equatorial | 6.7 |
| 3 | C1-C2-C3-C4 -138°; C5-C6-O8-C9 169°; C6-O8-C9-C10 -111°; O8-C9-C10-O11 -59°; C9-C10-O11-H35 55°; C2 on C3 axial; F7 on C6 axial; O8 on C6 equatorial; N14 on C13 axial; C17 on C13 equatorial | 9.0 |
| 4 | C1-C2-C3-C4 -53°; C5-C6-O8-C9 66°; C6-O8-C9-C10 105°; O8-C9-C10-O11 175°; C9-C10-O11-H35 174°; C2 on C3 axial; F7 on C6 axial; O8 on C6 equatorial; N14 on C13 axial; C17 on C13 equatorial | 10.0 |
| 5 | C1-C2-C3-C4 -52°; C5-C6-O8-C9 146°; C6-O8-C9-C10 61°; O8-C9-C10-O11 53°; C9-C10-O11-H35 58°; C2 on C3 axial; F7 on C6 axial; O8 on C6 equatorial; N14 on C13 axial; C17 on C13 equatorial | 15.2 |